**Calculated tautomers (isolated molecules, 298.15 K, ±0.2 to 0.6 kcal/mol)**

| tautomer A | tautomer B | ΔH (A to B) (kcal/mol) | ΔG (A to B) (kcal/mol) |
| --- | --- | --- | --- |
| OC(Cl)=Cc1ccc(F)cc1 | O=C(Cl)Cc1ccc(F)cc1 | -15.4 | -15.4 |
| OC(Cl)=Cc1ccccc1 | O=C(Cl)Cc1ccccc1 | -15.7 | -15.8 |
| OCCC=C(O)F | O=C(F)CCCO | -20.5 | -21.4 |
| OC(F)=CCc1ccccc1 | O=C(F)CCc1ccccc1 | -23.6 | -24.1 |
| OC(F)=CF | O=C(F)CF | -24.2 | -24.3 |
| O=C(O)C(O)=CC1CO1 | O=C(O)C(=O)CC1CO1 | -1.9 | -2.3 |
| O=C(O)C(O)=CCCO | O=C(O)C(=O)CCCO | -4.3 | -4.8 |
| O=C(O)C(O)=CCO | O=C(O)C(=O)CCO | -5.1 | -5.1 |
| O=C(O)C(O)=COc1ccccc1 | O=C(O)C(=O)COc1ccccc1 | -0.2 | -0.1 |
| O=C(O)C(O)=C[SiH3] | O=C(O)C(=O)C[SiH3] | -4.8 | -5.0 |
| O=C(O)C(O)=Cc1ccc(Cl)cc1 | O=C(O)C(=O)Cc1ccc(Cl)cc1 | 0.7 | 0.3 |
| O=C(O)C(O)=Cc1ccc(F)cc1 | O=C(O)C(=O)Cc1ccc(F)cc1 | 0.6 | 0.2 |